Heats of reaction (calculated, isolated molecules, 298.15 K, ±0.7 kcal/mol)

reaction	type	heat of reaction (kcal/mol)	Gibbs energy of reaction (kcal/mol)	log10 K
NCNS(=O)(=O)Cc1ccccc1 + O[N+](=O)[O-] = NCNS(=O)(=O)Cc1ccccc1[N+](=O)[O-] + O	nitration of the aromatic ring with nitric acid	-27.7	-25.3	18.6
NCNS(=O)(=O)Cc1ccccc1 + ClCl = NCNS(=O)(=O)Cc1ccc(Cl)cc1 + Cl	chlorination of the aromatic ring	-28.5	-28.2	20.6
NCNS(=O)(=O)Cc1ccccc1 + O[N+](=O)[O-] = NCNS(=O)(=O)Cc1ccc([N+](=O)[O-])cc1 + O	nitration of the aromatic ring with nitric acid	-28.1	-26.9	19.7
NCNS(=O)(=O)Cc1ccccc1 + ClCl = NCNS(=O)(=O)Cc1ccccc1Cl + Cl	chlorination of the aromatic ring	-28.9	-28.1	20.6
NCS(=O)(=O)NCC(=O)O + CN = CNC(=O)CNS(=O)(=O)CN + O	condensation of the acid with methylamine	-8.4	-7.6	5.6
NCS(=O)(=O)NCC(=O)O + CO = COC(=O)CNS(=O)(=O)CN + O	esterification with methanol	-5.5	-3.6	2.6
NCS(=O)(=O)NCC(=O)O + C = CCNS(=O)(=O)CN + O=CO	exchange of groups with methane	7.4	5.3	-3.9
NCS(=O)(=O)NCC(=O)O + ClCl = NC(Cl)S(=O)(=O)NCC(=O)O + Cl	chlorination of a saturated carbon	-27.3	-26.4	19.3
NCS(=O)(=O)NCC1CC1 + [H][H] = CCCCNS(=O)(=O)CN	opening of the three-membered ring with hydrogen	-35.3	-27.6	20.2
NCS(=O)(=O)NCC1CC1 + ClCl = NCS(=O)(=O)NC(Cl)C1CC1 + Cl	chlorination of a saturated carbon	-31.3	-30.8	22.6
NCS(=O)(=O)NCC1CC1 + ClCl = NCS(=O)(=O)NCC1(Cl)CC1 + Cl	chlorination of a saturated carbon	-29.7	-28.8	21.1
NCS(=O)(=O)NCC1CC1 + C = CC1CC1 + CNS(=O)(=O)CN	exchange of groups with methane	6.2	3.5	-2.5
NCS(=O)(=O)NCCl + ClCl = NCS(=O)(=O)NC(Cl)Cl + Cl	chlorination of a saturated carbon	-24.3	-23.7	17.4
NCS(=O)(=O)NCCl + ClCl = NC(Cl)S(=O)(=O)NCCl + Cl	chlorination of a saturated carbon	-25.8	-25.0	18.3
NCS(=O)(=O)NCCl + O = NCS(=O)(=O)NCO + Cl	exchange of chlorine for hydroxyl	0.8	1.6	-1.2
NCS(=O)(=O)NC[N+](=O)[O-] + ClCl = NCS(=O)(=O)NC(Cl)[N+](=O)[O-] + Cl	chlorination of a saturated carbon	-23.4	-22.4	16.5
NCS(=O)(=O)NC[N+](=O)[O-] + ClCl = NC(Cl)S(=O)(=O)NC[N+](=O)[O-] + Cl	chlorination of a saturated carbon	-26.6	-25.4	18.7
NCS(=O)(=O)NC[N+](=O)[O-] + 3 [H][H] = NCNS(=O)(=O)CN + 2 O	reduction of the nitro group with hydrogen	-105.5	-102.3	75.0
O=C(O)CNS(=O)(=O)CC(F)(F)F + CO = COC(=O)CNS(=O)(=O)CC(F)(F)F + O	esterification with methanol	-5.5	-4.2	3.1
O=C(O)CNS(=O)(=O)CC(F)(F)F + ClCl = O=C(O)CNS(=O)(=O)C(Cl)C(F)(F)F + Cl	chlorination of a saturated carbon	-19.8	-19.0	13.9
O=C(O)CNS(=O)(=O)CC(F)(F)F + C = CC(=O)O + CNS(=O)(=O)CC(F)(F)F	exchange of groups with methane	3.3	-0.1	0.1
O=C(O)CNS(=O)(=O)CC(F)(F)F + ClCl = O=C(O)C(Cl)NS(=O)(=O)CC(F)(F)F + Cl	chlorination of a saturated carbon	-24.1	-23.5	17.2
O=C(O)CNS(=O)(=O)CC1CC1 + [H][H] = CC(C)CS(=O)(=O)NCC(=O)O	opening of the three-membered ring with hydrogen	-37.4	-29.2	21.4
O=C(O)CNS(=O)(=O)CC1CC1 + ClCl = O=C(O)CNS(=O)(=O)CC1CC1Cl + Cl	chlorination of a saturated carbon	-26.8	-26.3	19.2
O=C(O)CNS(=O)(=O)CC1CC1 + C = CC(=O)O + CNS(=O)(=O)CC1CC1	exchange of groups with methane	2.5	-0.5	0.4
O=C(O)CNS(=O)(=O)CC1CC1 = CNS(=O)(=O)CC1CC1 + O=C=O	loss of carbon dioxide	-6.6	-17.6	12.9
O=C(O)CNS(=O)(=O)CCO = CNS(=O)(=O)CCO + O=C=O	loss of carbon dioxide	-6.4	-17.7	13.0
O=C(O)CNS(=O)(=O)CCO + ClCl = O=C(O)CNS(=O)(=O)CC(O)Cl + Cl	chlorination of a saturated carbon	-29.6	-29.1	21.3
O=C(O)CNS(=O)(=O)CCO + CN = CNC(=O)CNS(=O)(=O)CCO + O	condensation of the acid with methylamine	-6.3	-5.4	4.0
O=C(O)CNS(=O)(=O)CCO + C = CCNS(=O)(=O)CCO + O=CO	exchange of groups with methane	8.2	5.9	-4.3
O=C(O)CNS(=O)(=O)CCl + C = CC(=O)O + CNS(=O)(=O)CCl	exchange of groups with methane	2.1	-1.1	0.8
O=C(O)CNS(=O)(=O)CCl + ClCl = O=C(O)C(Cl)NS(=O)(=O)CCl + Cl	chlorination of a saturated carbon	-25.0	-24.6	18.1
O=C(O)CNS(=O)(=O)CCl + CO = COC(=O)CNS(=O)(=O)CCl + O	esterification with methanol	-5.7	-4.3	3.1
O=C(O)CNS(=O)(=O)CCl + CN = CNC(=O)CNS(=O)(=O)CCl + O	condensation of the acid with methylamine	-7.4	-6.9	5.1
O=C(O)CNS(=O)(=O)CF + C = CCNS(=O)(=O)CF + O=CO	exchange of groups with methane	8.3	5.7	-4.2
O=C(O)CNS(=O)(=O)CF + ClCl = O=C(O)C(Cl)NS(=O)(=O)CF + Cl	chlorination of a saturated carbon	-24.6	-24.4	17.9
O=C(O)CNS(=O)(=O)CF = CNS(=O)(=O)CF + O=C=O	loss of carbon dioxide	-6.2	-17.5	12.8
O=C(O)CNS(=O)(=O)CF + C = CC(=O)O + CNS(=O)(=O)CF	exchange of groups with methane	2.9	-0.4	0.3
O=C(O)CNS(=O)(=O)CO + ClCl = O=C(O)CNS(=O)(=O)C(O)Cl + Cl	chlorination of a saturated carbon	-29.6	-28.4	20.8
O=C(O)CNS(=O)(=O)CO + CO = COC(=O)CNS(=O)(=O)CO + O	esterification with methanol	-8.4	-6.2	4.6
O=C(O)CNS(=O)(=O)CO = CNS(=O)(=O)CO + O=C=O	loss of carbon dioxide	-8.5	-19.2	14.1
O=C(O)CNS(=O)(=O)CO + CN = CNC(=O)CNS(=O)(=O)CO + O	condensation of the acid with methylamine	-11.8	-10.2	7.5
O=C(O)CNS(=O)(=O)CS + CO = COC(=O)CNS(=O)(=O)CS + O	esterification with methanol	-5.4	-4.1	3.0
O=C(O)CNS(=O)(=O)CS + CN = CNC(=O)CNS(=O)(=O)CS + O	condensation of the acid with methylamine	-7.3	-6.9	5.0
O=C(O)CNS(=O)(=O)CS + ClCl = O=C(O)CNS(=O)(=O)C(S)Cl + Cl	chlorination of a saturated carbon	-23.4	-22.3	16.3
O=C(O)CNS(=O)(=O)CS + ClCl = O=C(O)C(Cl)NS(=O)(=O)CS + Cl	chlorination of a saturated carbon	-25.7	-25.1	18.4